Enthalpies of homolysis (computed, isolated molecules, 298.15 K, some bonds left out, from a machine-learned potential, ±2 kJ/mol):

CC(=O)OC(=O)CCC(=O)C(=O)O

bond	radicals formed	enthalpy of homolysis (kJ/mol)
C-C	[CH3] + O=[C]OC(=O)CCC(=O)C(=O)O	381.4
C-O	C[C]=O + [O]C(=O)CCC(=O)C(=O)O	380.7
C-O	CC([O])=O + O=[C]CCC(=O)C(=O)O	377.8
C-C	CC(=O)O[C]=O + [CH2]CC(=O)C(=O)O	377.4
C-C	[CH2]C(=O)OC(C)=O + [CH2]C(=O)C(=O)O	329.9
C-C	[CH2]CC(=O)OC(C)=O + O=[C]C(=O)O	371.6
C-C	CC(=O)OC(=O)CC[C]=O + O=[C]O	340.8
C-O	CC(=O)OC(=O)CCC(=O)[C]=O + [OH]	452.0
C-H	[CH2]C(=O)OC(=O)CCC(=O)C(=O)O + [H]	411.9
C-H	CC(=O)OC(=O)[CH]CC(=O)C(=O)O + [H]	401.0
C-H	CC(=O)OC(=O)C[CH]C(=O)C(=O)O + [H]	389.7

CC(=O)OC(=O)CCC(=O)C(F)F

bond	radicals formed	enthalpy of homolysis (kJ/mol)
C-C	[CH3] + O=[C]OC(=O)CCC(=O)C(F)F	383.3
C-O	C[C]=O + [O]C(=O)CCC(=O)C(F)F	382.5
C-O	CC([O])=O + O=[C]CCC(=O)C(F)F	380.3
C-C	CC(=O)O[C]=O + [CH2]CC(=O)C(F)F	380.7
C-C	[CH2]C(=O)OC(C)=O + [CH2]C(=O)C(F)F	336.7
C-C	[CH2]CC(=O)OC(C)=O + O=[C]C(F)F	372.5
C-C	CC(=O)OC(=O)CC[C]=O + F[CH]F	349.1
C-F	CC(=O)OC(=O)CCC(=O)[CH]F + [F]	449.6
C-H	[CH2]C(=O)OC(=O)CCC(=O)C(F)F + [H]	408.7
C-H	CC(=O)OC(=O)[CH]CC(=O)C(F)F + [H]	404.5
C-H	CC(=O)OC(=O)C[CH]C(=O)C(F)F + [H]	392.9
C-H	CC(=O)OC(=O)CCC(=O)[C](F)F + [H]	396.0